**Calculated bonds broken and formed (gas phase, 298.15 K, bond dissociation enthalpies in kcal/mol, ±0.5 kcal/mol)**

c1onc2c1CCN2 + CCl → C + ClC1CNc2nocc21: ΔH -3.9 kcal/mol
  broken: H-C in c1onc2c1CCN2 87.3, C-Cl in CCl 83.6
  formed: H-C in C 104.7, C-Cl in ClC1CNc2nocc21 70.1